**Enthalpies of homolysis (computed, gas phase, 298.15 K, some bonds left out, machine-learned potential, ±0.02 eV)**

COC(=O)CC(O)CC(C)(C)C

bond: radicals formed; enthalpy of homolysis (eV)
C-O: [CH3] (methyl radical) + CC(C)(C)CC(O)CC([O])=O; 3.876
C-O: C[O] (methoxy radical) + CC(C)(C)CC(O)C[C]=O; 4.401
C-C: CO[C]=O + [CH2]C(O)CC(C)(C)C; 4.201
C-C: [CH2]C(=O)OC + CC(C)(C)C[CH]O; 3.652
C-O: COC(=O)C[CH]CC(C)(C)C + [OH] (hydroxyl radical); 4.183
C-C: COC(=O)C[CH]O + [CH2]C(C)(C)C; 3.698
C-C: [CH2]C(O)CC(=O)OC + C[C](C)C (tert-butyl radical); 3.732
C-C: COC(=O)CC(O)C[C](C)C + [CH3] (methyl radical); 3.729
C-H: [CH2]OC(=O)CC(O)CC(C)(C)C + [H] (hydrogen atom); 4.320
C-H: COC(=O)[CH]C(O)CC(C)(C)C + [H] (hydrogen atom); 4.200
C-H: COC(=O)C[C](O)CC(C)(C)C + [H] (hydrogen atom); 4.010
O-H: COC(=O)CC([O])CC(C)(C)C + [H] (hydrogen atom); 4.692
C-H: COC(=O)CC(O)[CH]C(C)(C)C + [H] (hydrogen atom); 4.337
C-H: [CH2]C(C)(C)CC(O)CC(=O)OC + [H] (hydrogen atom); 4.415

COC(=O)CC(O)CCN

C-O: [CH3] (methyl radical) + NCCC(O)CC([O])=O; 3.799
C-O: C[O] (methoxy radical) + NCCC(O)C[C]=O; 4.348
C-C: CO[C]=O + [CH2]C(O)CCN; 4.126
C-C: [CH2]C(=O)OC + NCC[CH]O; 3.554
C-O: COC(=O)C[CH]CCN + [OH] (hydroxyl radical); 4.310
C-C: COC(=O)C[CH]O + [CH2]CN; 3.815
C-C: [CH2]C(O)CC(=O)OC + [CH2]N; 3.662
C-N: [CH2]CC(O)CC(=O)OC + [NH2] (amino radical); 3.759
C-H: [CH2]OC(=O)CC(O)CCN + [H] (hydrogen atom); 4.306
C-H: COC(=O)[CH]C(O)CCN + [H] (hydrogen atom); 4.122
C-H: COC(=O)C[C](O)CCN + [H] (hydrogen atom); 4.024
O-H: COC(=O)CC([O])CCN + [H] (hydrogen atom); 4.759
C-H: COC(=O)CC(O)[CH]CN + [H] (hydrogen atom); 4.406
C-H: COC(=O)CC(O)C[CH]N + [H] (hydrogen atom); 3.952
N-H: COC(=O)CC(O)CC[NH] + [H] (hydrogen atom); 4.352

COC(=O)CC(O)CCc1ccccc1

C-O: [CH3] (methyl radical) + [O]C(=O)CC(O)CCc1ccccc1; 3.838
C-O: C[O] (methoxy radical) + O=[C]CC(O)CCc1ccccc1; 4.360
C-C: CO[C]=O + [CH2]C(O)CCc1ccccc1; 4.158
C-C: [CH2]C(=O)OC + O[CH]CCc1ccccc1; 3.679
C-O: COC(=O)C[CH]CCc1ccccc1 + [OH] (hydroxyl radical); 4.266
C-C: COC(=O)C[CH]O + [CH2]Cc1ccccc1; 3.775
C-C: [CH2]C(O)CC(=O)OC + [CH2]c1ccccc1 (benzyl radical); 3.404
C-C: [CH2]CC(O)CC(=O)OC + [c]1ccccc1 (phenyl radical); 4.453
C-H: [CH2]OC(=O)CC(O)CCc1ccccc1 + [H] (hydrogen atom); 4.281
C-H: COC(=O)[CH]C(O)CCc1ccccc1 + [H] (hydrogen atom); 4.153
C-H: COC(=O)C[C](O)CCc1ccccc1 + [H] (hydrogen atom); 4.039
O-H: COC(=O)CC([O])CCc1ccccc1 + [H] (hydrogen atom); 4.667
C-H: COC(=O)CC(O)[CH]Cc1ccccc1 + [H] (hydrogen atom); 4.354
C-H: COC(=O)CC(O)C[CH]c1ccccc1 + [H] (hydrogen atom); 3.877
C-H: COC(=O)CC(O)CCc1[c]cccc1 + [H] (hydrogen atom); 4.870
C-H: COC(=O)CC(O)CCc1c[c]ccc1 + [H] (hydrogen atom); 4.831
C-H: COC(=O)CC(O)CCc1cc[c]cc1 + [H] (hydrogen atom); 4.892

COC(=O)CC(O)CCl

C-O: [CH3] (methyl radical) + [O]C(=O)CC(O)CCl; 3.907
C-O: C[O] (methoxy radical) + O=[C]CC(O)CCl; 4.427
C-C: CO[C]=O + [CH2]C(O)CCl; 4.149
C-C: [CH2]C(=O)OC + O[CH]CCl; 3.627
C-O: COC(=O)C[CH]CCl + [OH] (hydroxyl radical); 4.201
C-C: COC(=O)C[CH]O + [CH2]Cl; 3.707
C-Cl: [CH2]C(O)CC(=O)OC + [Cl] (chlorine atom); 3.715
C-H: [CH2]OC(=O)CC(O)CCl + [H] (hydrogen atom); 4.332
C-H: COC(=O)[CH]C(O)CCl + [H] (hydrogen atom); 4.194
C-H: COC(=O)C[C](O)CCl + [H] (hydrogen atom); 3.961
O-H: COC(=O)CC([O])CCl + [H] (hydrogen atom); 4.750
C-H: COC(=O)CC(O)[CH]Cl + [H] (hydrogen atom); 4.301

COC(=O)CC(O)CF

C-O: [CH3] (methyl radical) + [O]C(=O)CC(O)CF; 3.903
C-O: C[O] (methoxy radical) + O=[C]CC(O)CF; 4.423
C-C: CO[C]=O + [CH2]C(O)CF; 4.149
C-C: [CH2]C(=O)OC + O[CH]CF; 3.668
C-O: COC(=O)C[CH]CF + [OH] (hydroxyl radical); 4.251
C-C: COC(=O)C[CH]O + [CH2]F; 3.827
C-F: [CH2]C(O)CC(=O)OC + [F] (fluorine atom); 4.912
C-H: [CH2]OC(=O)CC(O)CF + [H] (hydrogen atom); 4.330
C-H: COC(=O)[CH]C(O)CF + [H] (hydrogen atom); 4.205
C-H: COC(=O)C[C](O)CF + [H] (hydrogen atom); 4.102
O-H: COC(=O)CC([O])CF + [H] (hydrogen atom); 4.745
C-H: COC(=O)CC(O)[CH]F + [H] (hydrogen atom); 4.404

COC(=O)CC(O)CNC(C)=O

C-O: [CH3] (methyl radical) + CC(=O)NCC(O)CC([O])=O; 3.830
C-O: C[O] (methoxy radical) + CC(=O)NCC(O)C[C]=O; 4.389
C-C: CO[C]=O + [CH2]C(O)CNC(C)=O; 4.202
C-C: [CH2]C(=O)OC + CC(=O)NC[CH]O; 3.601
C-O: COC(=O)C[CH]CNC(C)=O + [OH] (hydroxyl radical); 4.305
C-C: COC(=O)C[CH]O + [CH2]NC(C)=O; 3.578
C-N: [CH2]C(O)CC(=O)OC + CC([NH])=O; 4.286
C-N: COC(=O)CC(O)C[NH] + C[C]=O (acetyl radical); 4.260
C-C: COC(=O)CC(O)CN[C]=O + [CH3] (methyl radical); 3.859
C-H: [CH2]OC(=O)CC(O)CNC(C)=O + [H] (hydrogen atom); 4.319
C-H: COC(=O)[CH]C(O)CNC(C)=O + [H] (hydrogen atom); 4.161
C-H: COC(=O)C[C](O)CNC(C)=O + [H] (hydrogen atom); 4.003
O-H: COC(=O)CC([O])CNC(C)=O + [H] (hydrogen atom); 4.723
C-H: COC(=O)CC(O)[CH]NC(C)=O + [H] (hydrogen atom); 4.083
N-H: COC(=O)CC(O)C[N]C(C)=O + [H] (hydrogen atom); 4.746
C-H: [CH2]C(=O)NCC(O)CC(=O)OC + [H] (hydrogen atom); 4.270

COC(=O)CC(O)CON=O

C-O: [CH3] (methyl radical) + [O]C(=O)CC(O)CON=O; 3.906
C-O: C[O] (methoxy radical) + O=[C]CC(O)CON=O; 4.427
C-C: CO[C]=O + [CH2]C(O)CON=O; 4.166
C-C: [CH2]C(=O)OC + O=NOC[CH]O; 3.690
C-O: COC(=O)C[CH]CON=O + [OH] (hydroxyl radical); 4.271
C-C: COC(=O)C[CH]O + [CH2]ON=O; 3.666
C-O: [CH2]C(O)CC(=O)OC + [O]N=O; 2.633
N-O: COC(=O)CC(O)C[O] + [N]=O; 1.779
C-H: [CH2]OC(=O)CC(O)CON=O + [H] (hydrogen atom); 4.359
C-H: COC(=O)[CH]C(O)CON=O + [H] (hydrogen atom); 4.200
C-H: COC(=O)C[C](O)CON=O + [H] (hydrogen atom); 4.049
O-H: COC(=O)CC([O])CON=O + [H] (hydrogen atom); 4.770

COC(=O)CC(O)CS(C)(=O)=O

C-O: [CH3] (methyl radical) + CS(=O)(=O)CC(O)CC([O])=O; 3.894
C-O: C[O] (methoxy radical) + CS(=O)(=O)CC(O)C[C]=O; 4.413
C-C: CO[C]=O + [CH2]C(O)CS(C)(=O)=O; 4.183
C-C: [CH2]C(=O)OC + CS(=O)(=O)C[CH]O; 3.558
C-O: COC(=O)C[CH]CS(C)(=O)=O + [OH] (hydroxyl radical); 4.135
C-C: COC(=O)C[CH]O + [CH2]S(C)(=O)=O; 3.928
C-S: [CH2]C(O)CC(=O)OC + C[S](=O)=O; 3.207
C-S: COC(=O)CC(O)C[S](=O)=O + [CH3] (methyl radical); 3.168
C-H: [CH2]OC(=O)CC(O)CS(C)(=O)=O + [H] (hydrogen atom); 4.328
C-H: COC(=O)[CH]C(O)CS(C)(=O)=O + [H] (hydrogen atom); 4.160
C-H: COC(=O)C[C](O)CS(C)(=O)=O + [H] (hydrogen atom); 3.947
O-H: COC(=O)CC([O])CS(C)(=O)=O + [H] (hydrogen atom); 4.772
C-H: COC(=O)CC(O)[CH]S(C)(=O)=O + [H] (hydrogen atom); 4.445
C-H: [CH2]S(=O)(=O)CC(O)CC(=O)OC + [H] (hydrogen atom); 4.519